Calculated conformers of C/C=C\CP(C)(C)=O (isolated molecules, atoms numbered as in the SMILES, hydrogens last, machine-learned potential, ±0.4 kJ/mol)

conformer: shape | ΔE (kJ/mol)
1: C2-C3-C4-P5 98°; C3-C4-P5-C6 -61° | 0.00
2: C2-C3-C4-P5 -106°; C3-C4-P5-C6 67° | 1.47
3: C2-C3-C4-P5 81°; C3-C4-P5-C6 57° | 1.89